Molecules relaxed and distorted: calculated positions (Å); atoms in the order of the SMILES, hydrogens last

Br[C@@H]1O[C@@H]1Oc1ccccc1

Relaxed:
{"atoms": ["Br", "C", "O", "C", "O", "C", "C", "C", "C", "C", "C", "H", "H", "H", "H", "H", "H", "H"],
 "positions": [[0.287, -3.632, 2.314], [-1.204, -2.496, 1.979], [-1.556, -2.26, 0.636], [-1.012, -1.178, 1.401], [0.26, -0.779, 1.114], [0.385, 0.146, 0.098], [-0.586, 0.328, -0.879], [-0.364, 1.277, -1.876], [0.809, 2.018, -1.904], [1.774, 1.811, -0.922], [1.566, 0.877, 0.083], [-2.017, -2.719, 2.655], [-1.711, -0.37, 1.587], [-1.484, -0.27, -0.885], [-1.116, 1.421, -2.64], [0.974, 2.746, -2.684], [2.692, 2.381, -0.935], [2.3, 0.703, 0.856]]}

13.7 kcal/mol higher:
{"atoms": ["Br", "C", "O", "C", "O", "C", "C", "C", "C", "C", "C", "H", "H", "H", "H", "H", "H", "H"],
 "positions": [[0.287, -3.632, 2.314], [-1.301, -2.523, 2.06], [-1.556, -2.26, 0.636], [-1.012, -1.178, 1.401], [0.26, -0.779, 1.114], [0.385, 0.146, 0.098], [-0.586, 0.328, -0.879], [-0.364, 1.277, -1.876], [0.809, 2.018, -1.904], [1.774, 1.811, -0.922], [1.566, 0.877, 0.083], [-2.017, -2.719, 2.655], [-1.711, -0.37, 1.587], [-1.484, -0.27, -0.885], [-1.116, 1.421, -2.64], [0.974, 2.746, -2.684], [2.692, 2.381, -0.935], [2.3, 0.703, 0.856]]}

CC(C)/N=C/C=C/CN

206.0 kcal/mol higher:
{"atoms": ["C", "C", "C", "N", "C", "C", "C", "C", "N", "H", "H", "H", "H", "H", "H", "H", "H", "H", "H", "H", "H", "H", "H"],
 "positions": [[0.717, 2.898, -1.381], [1.237, 1.504, -1.277], [2.704, 1.7, -0.855], [0.581, 0.956, -0.188], [0.157, -0.185, -0.367], [-0.716, -0.955, 0.464], [-1.356, -1.906, 0.251], [-2.265, -2.976, 1.305], [-2.523, -2.467, 2.631], [0.855, 3.688, -0.555], [-0.43, 2.698, -1.639], [1.22, 3.321, -2.383], [1.29, 1.109, -1.987], [3.49, 0.744, -0.63], [2.816, 2.505, 0.071], [3.388, 2.276, -1.717], [0.084, -0.628, -1.24], [-0.818, -0.394, 1.645], [-1.266, -2.687, -0.717], [-1.717, -3.834, 1.454], [-3.335, -3.092, 0.852], [-1.353, -2.34, 3.188], [-2.766, -1.411, 2.608]]}

Relaxed:
{"atoms": ["C", "C", "C", "N", "C", "C", "C", "C", "N", "H", "H", "H", "H", "H", "H", "H", "H", "H", "H", "H", "H", "H", "H"],
 "positions": [[0.713, 2.883, -1.51], [1.327, 1.525, -1.211], [2.777, 1.662, -0.773], [0.575, 0.901, -0.133], [0.008, -0.211, -0.383], [-0.764, -0.918, 0.628], [-1.372, -2.082, 0.376], [-2.186, -2.877, 1.356], [-2.321, -2.349, 2.702], [0.737, 3.505, -0.616], [-0.324, 2.781, -1.828], [1.271, 3.386, -2.3], [1.282, 0.903, -2.118], [3.222, 0.686, -0.586], [2.831, 2.246, 0.145], [3.361, 2.168, -1.544], [0.079, -0.682, -1.372], [-0.821, -0.446, 1.601], [-1.283, -2.51, -0.619], [-1.759, -3.88, 1.427], [-3.187, -3.018, 0.943], [-1.413, -2.237, 3.131], [-2.751, -1.434, 2.684]]}